Bond lengths and angles of O=C(S)CC(=O)C(=O)O, computed (isolated molecules, atoms numbered as in the SMILES, hydrogens last):

bond: length (Å)
O1=C2: 1.203
C2-S3: 1.771
C2-C4: 1.519
C4-C5: 1.503
C5=O6: 1.207
C5-C7: 1.534
C7=O8: 1.198
C7-O9: 1.328

angle: value (degrees)
O1-C2-S3: 124.2
O1-C2-C4: 122.3
S3-C2-C4: 113.5
C2-C4-C5: 108.8
C4-C5-O6: 124.9
C4-C5-C7: 115.9
O6-C5-C7: 119.2
C5-C7-O8: 122.0
C5-C7-O9: 113.3
O8-C7-O9: 124.7